Bond strengths of C=CCC(=O)NCC#N, calculated (isolated molecules, 298.15 K, from a machine-learned potential, ±0.5 kcal/mol):

bond,radicals formed,bond dissociation enthalpy (kcal/mol)
C-H,[CH]=CCC(=O)NCC#N + [H],111.6
C-C,[CH2]NC(=O)CC=C + [C]#N,110.1
N-H,C=CCC(=O)[N]CC#N + [H],109.9
C-H,C=[C]CC(=O)NCC#N + [H],108.3
C-C,[CH]=C + [CH2]C(=O)NCC#N,97.7
C-N,C=CC[C]=O + N#CC[NH],97.4
C-N,C=CCC([NH])=O + [CH2]C#N,86.8
C-H,C=CCC(=O)N[CH]C#N + [H],84.4
C-H,C=C[CH]C(=O)NCC#N + [H],84.4
C-C,[CH2]C=C + N#CCN[C]=O,75.2